Computed positions (Å), a relaxed molecule. Atoms in the order of the SMILES, hydrogens last

atom x y z
C1 0.174 -2.175 -1.269
C2 0.976 -1.114 -1.136
C3 0.927 -0.175 -0.019
C4 1.753 0.859 -0.009
O5 2.476 1.768 0.015
C6 -0.017 -0.333 1.142
S7 -1.748 0.062 0.775
C8 -1.569 1.823 0.458
H9 0.283 -2.835 -2.116
H10 -0.611 -2.397 -0.561
H11 1.728 -0.922 -1.892
H12 -0.017 -1.374 1.465
H13 0.306 0.273 1.988
H14 -2.555 2.200 0.198
H15 -0.894 1.995 -0.378
H16 -1.210 2.343 1.343

Bonds of each atom but hydrogen, with their lengths:
C1: C2 1.337, H9 1.079, H10 1.080
C2: C1 1.337, C3 1.460, H11 1.083
C3: C2 1.460, C4 1.323, C6 1.505
C4: C3 1.323, O5 1.162
O5: C4 1.162
C6: C3 1.505, S7 1.813, H12 1.090, H13 1.090
S7: C6 1.813, C8 1.798
C8: S7 1.798, H14 1.087, H15 1.088, H16 1.087

Double bonds: C1=C2, C3=C4, C4=O5

SMILES: C=CC(=C=O)CSC